Reaction enthalpies from bond strengths (calculated, isolated molecules, 298.15 K, bond dissociation enthalpies in kcal/mol, ±0.5 kcal/mol)

O=CCC(O)CC(=O)O + bromine (BrBr) → O=C(O)CC(O)Br + O=CCBr: ΔH -3.9 kcal/mol
  broken: C-C in O=CCC(O)CC(=O)O 80.0, Br-Br in bromine (BrBr) 46.0
  formed: C-Br in O=C(O)CC(O)Br 68.6, C-Br in O=CCBr 61.3

O=CCC(O)CO + bromine (BrBr) → OCC(O)CBr + O=CBr: ΔH -8.2 kcal/mol
  broken: C-C in O=CCC(O)CO 85.7, Br-Br in bromine (BrBr) 46.0
  formed: C-Br in OCC(O)CBr 72.2, C-Br in O=CBr 67.7